**Proton affinities, calculated (gas phase, 298.15 K, ±2 kJ/mol)**

**CC(=O)NCC=CC(C)(C)C**

| ion formed | atom | proton affinity (kJ/mol) |
| --- | --- | --- |
| CC(=[OH+])NCC=CC(C)(C)C | O | 919.7 |

**CC(=O)NCC=CC(C)C**

| ion formed | atom | proton affinity (kJ/mol) |
| --- | --- | --- |
| CC(=[OH+])NCC=CC(C)C | O | 916.8 |

**CC(=O)NCC=CC(F)(F)F**

| ion formed | atom | proton affinity (kJ/mol) |
| --- | --- | --- |
| CC(=[OH+])NCC=CC(F)(F)F | O | 871.1 |